**Bond strengths of COOCc1ccc(Cl)cc1 (computed, isolated molecules, 298.15 K, some bonds left out, ±2 kJ/mol)**

| bond | radicals formed | bond dissociation enthalpy (kJ/mol) |
| --- | --- | --- |
| C-H | COOCc1c[c]c(Cl)cc1 + hydrogen atom ([H]) | 479 |
| C-H | COOCc1[c]cc(Cl)cc1 + hydrogen atom ([H]) | 473 |
| C-Cl | COOCc1cc[c]cc1 + chlorine atom ([Cl]) | 406 |
| C-O | methyl radical ([CH3]) + [O]OCc1ccc(Cl)cc1 | 285 |
| C-O | CO[O] + [CH2]c1ccc(Cl)cc1 | 235 |
| O-O | methoxy radical (C[O]) + [O]Cc1ccc(Cl)cc1 | 164 |